## Calculated conformers (isolated molecules, atoms numbered as in the SMILES, hydrogens last, ±0.004 eV)

### OCC[C@@H]1C[C@@H]2SCC[C@@H]2N1

| conformer | shape | relative energy (eV) |
| --- | --- | --- |
| 1 | H12-O1-C2-C3 50°; O1-C2-C3-C4 -65°; C2-C3-C4-C5 -178°; hydrogen bond O1-H···N11 2.02 Å | 0.000 |
| 2 | H12-O1-C2-C3 48°; O1-C2-C3-C4 -65°; C2-C3-C4-C5 -175°; hydrogen bond O1-H···N11 2.02 Å | 0.049 |
| 3 | H12-O1-C2-C3 -45°; O1-C2-C3-C4 68°; C2-C3-C4-C5 63°; hydrogen bond O1-H···N11 1.97 Å | 0.076 |
| 4 | H12-O1-C2-C3 62°; O1-C2-C3-C4 73°; C2-C3-C4-C5 65°; hydrogen bond N11-H···O1 2.08 Å | 0.127 |
| 5 | H12-O1-C2-C3 -64°; O1-C2-C3-C4 -58°; C2-C3-C4-C5 -62° | 0.161 |

### OCC[C@@H]1C[C@H]2SCC[C@H]2N1

| conformer | shape | relative energy (eV) |
| --- | --- | --- |
| 1 | H12-O1-C2-C3 51°; O1-C2-C3-C4 -65°; C2-C3-C4-C5 -177°; hydrogen bond O1-H···N11 2.03 Å | 0.000 |
| 2 | H12-O1-C2-C3 -43°; O1-C2-C3-C4 66°; C2-C3-C4-C5 62°; hydrogen bond O1-H···N11 1.95 Å | 0.004 |
| 3 | H12-O1-C2-C3 175°; O1-C2-C3-C4 54°; C2-C3-C4-C5 171° | 0.096 |
| 4 | H12-O1-C2-C3 65°; O1-C2-C3-C4 68°; C2-C3-C4-C5 59°; hydrogen bond N11-H···O1 2.12 Å | 0.115 |
| 5 | H12-O1-C2-C3 -180°; O1-C2-C3-C4 -178°; C2-C3-C4-C5 -65° | 0.127 |

### OCC[C@@H]1CC[C@@H]([C@@H](O)C2CNCNC2)c2ccccc21

| conformer | shape | relative energy (eV) |
| --- | --- | --- |
| 1 | H22-O1-C2-C3 175°; O1-C2-C3-C4 58°; C2-C3-C4-C5 -173°; C6-C7-C8-O9 -64°; C7-C8-O9-H34 -61°; C8 on C10 axial | 0.000 |
| 2 | H22-O1-C2-C3 180°; O1-C2-C3-C4 -83°; C2-C3-C4-C5 61°; C6-C7-C8-O9 -64°; C7-C8-O9-H34 141°; C8 on C10 axial; hydrogen bond O9-H···N12 1.85 Å | 0.020 |
| 3 | H22-O1-C2-C3 -50°; O1-C2-C3-C4 -61°; C2-C3-C4-C5 -138°; C6-C7-C8-O9 -56°; C7-C8-O9-H34 162°; C8 on C10 axial; hydrogen bond O9-H···N12 1.94 Å | 0.084 |
| 4 | H22-O1-C2-C3 -62°; O1-C2-C3-C4 -168°; C2-C3-C4-C5 -56°; C6-C7-C8-O9 -69°; C7-C8-O9-H34 -59°; C8 on C10 axial | 0.116 |
| 5 | H22-O1-C2-C3 -60°; O1-C2-C3-C4 -169°; C2-C3-C4-C5 -61°; C6-C7-C8-O9 147°; C7-C8-O9-H34 -49°; C8 on C10 axial | 0.140 |

### OCC[C@@H]1CC[C@@H]([C@H](O)C2CNCNC2)c2ccccc21

| conformer | shape | relative energy (eV) |
| --- | --- | --- |
| 1 | H22-O1-C2-C3 -177°; O1-C2-C3-C4 -57°; C2-C3-C4-C5 -53°; C6-C7-C8-O9 68°; C7-C8-O9-H34 55°; C8 on C10 equatorial | 0.000 |
| 2 | H22-O1-C2-C3 78°; O1-C2-C3-C4 -48°; C2-C3-C4-C5 87°; C6-C7-C8-O9 68°; C7-C8-O9-H34 56°; C8 on C10 equatorial | 0.053 |
| 3 | H22-O1-C2-C3 -64°; O1-C2-C3-C4 -73°; C2-C3-C4-C5 68°; C6-C7-C8-O9 69°; C7-C8-O9-H34 55°; C8 on C10 equatorial | 0.054 |
| 4 | H22-O1-C2-C3 -180°; O1-C2-C3-C4 176°; C2-C3-C4-C5 65°; C6-C7-C8-O9 -144°; C7-C8-O9-H34 173°; C8 on C10 equatorial | 0.152 |
| 5 | H22-O1-C2-C3 -176°; O1-C2-C3-C4 -55°; C2-C3-C4-C5 -56°; C6-C7-C8-O9 -159°; C7-C8-O9-H34 177°; C8 on C10 equatorial | 0.179 |

### OCC[C@@H]1CC[C@H]([C@@H](O)C2CNCNC2)c2ccccc21

| conformer | shape | relative energy (eV) |
| --- | --- | --- |
| 1 | H22-O1-C2-C3 -177°; O1-C2-C3-C4 -72°; C2-C3-C4-C5 77°; C6-C7-C8-O9 -83°; C7-C8-O9-H34 59°; C8 on C10 equatorial; hydrogen bond O9-H···O1 2.00 Å | 0.000 |
| 2 | H22-O1-C2-C3 65°; O1-C2-C3-C4 57°; C2-C3-C4-C5 -172°; C6-C7-C8-O9 -68°; C7-C8-O9-H34 74°; C8 on C10 equatorial | 0.042 |
| 3 | H22-O1-C2-C3 60°; O1-C2-C3-C4 178°; C2-C3-C4-C5 -132°; C6-C7-C8-O9 -72°; C7-C8-O9-H34 -56°; C8 on C10 equatorial | 0.066 |
| 4 | H22-O1-C2-C3 -56°; O1-C2-C3-C4 180°; C2-C3-C4-C5 -168°; C6-C7-C8-O9 -62°; C7-C8-O9-H34 -64°; C8 on C10 equatorial | 0.074 |
| 5 | H22-O1-C2-C3 -62°; O1-C2-C3-C4 -70°; C2-C3-C4-C5 71°; C6-C7-C8-O9 168°; C7-C8-O9-H34 73°; C8 on C10 equatorial; hydrogen bond N14-H···O1 2.29 Å | 0.112 |

### OCC[C@@H]1CC[C@H]([C@H](O)C2CNCNC2)c2ccccc21

| conformer | shape | relative energy (eV) |
| --- | --- | --- |
| 1 | H22-O1-C2-C3 68°; O1-C2-C3-C4 -171°; C2-C3-C4-C5 -179°; C6-C7-C8-O9 63°; C7-C8-O9-H34 -63°; hydrogen bond O1-H···N14 2.02 Å | 0.000 |
| 2 | H22-O1-C2-C3 -66°; O1-C2-C3-C4 -55°; C2-C3-C4-C5 -57°; C6-C7-C8-O9 -176°; C7-C8-O9-H34 59° | 0.149 |
| 3 | H22-O1-C2-C3 -65°; O1-C2-C3-C4 -55°; C2-C3-C4-C5 -59°; C6-C7-C8-O9 170°; C7-C8-O9-H34 41° | 0.220 |
| 4 | H22-O1-C2-C3 -84°; O1-C2-C3-C4 64°; C2-C3-C4-C5 -162°; C6-C7-C8-O9 -80°; C7-C8-O9-H34 50°; C8 on C10 axial | 0.223 |
| 5 | H22-O1-C2-C3 -65°; O1-C2-C3-C4 -55°; C2-C3-C4-C5 -61°; C6-C7-C8-O9 167°; C7-C8-O9-H34 42° | 0.232 |